Computed forces (eV/Å, ±0.009) and positions (Å), distorted molecules. Atoms in the order of the SMILES, hydrogens last

CS/C=C/[C@H](C=O)CF:

Energy above the relaxed shape: 4.631 eV

{"atoms": ["C", "S", "C", "C", "C", "C", "O", "C", "F", "H", "H", "H", "H", "H", "H", "H", "H", "H"],
 "forces": [[7.857, 8.204, -6.824], [0.125, -1.873, 1.892], [-2.158, 2.886, 2.75], [0.889, -14.602, 8.243], [-3.396, -0.151, -4.357], [1.669, 0.285, -2.852], [-0.79, 1.379, 1.238], [-2.853, 6.526, 1.093], [5.855, -1.578, 0.514], [-0.348, 0.167, 3.083], [-4.595, -6.094, 3.617], [-2.988, -1.402, -0.989], [0.691, 3.052, -2.546], [-0.009, 9.166, -7.447], [0.71, -3.477, 1.408], [-0.484, -1.121, 0.567], [0.246, -1.285, 1.103], [-0.42, -0.082, -0.49]],
 "positions": [[1.69, -2.427, -2.16], [0.718, -0.853, -2.498], [0.191, -0.714, -0.808], [-0.238, 0.632, -0.35], [-0.674, 0.757, 1.161], [-2.188, 1.066, 1.178], [-2.58, 2.191, 1.259], [0.062, 1.738, 1.814], [1.258, 1.373, 2.002], [1.957, -2.676, -3.337], [1.168, -3.114, -1.817], [2.748, -2.075, -1.648], [0.043, -1.717, -0.027], [-0.246, 1.301, -0.941], [-0.575, -0.134, 1.612], [-2.793, 0.387, 0.582], [0.007, 2.712, 1.177], [-0.33, 2.015, 2.813]]}

C=C[C@H](C)N=[N+]=[N-]:

Energy above the relaxed shape: 1.191 eV

{"atoms": ["C", "C", "C", "C", "N", "N", "N", "H", "H", "H", "H", "H", "H", "H"],
 "forces": [[3.682, -1.647, 4.998], [-0.546, -0.447, 1.185], [4.977, -2.564, 0.78], [-2.636, -1.597, -0.493], [0.613, 2.567, -0.448], [-3.571, -2.728, 3.142], [2.307, 1.523, -2.157], [-2.869, 2.643, -1.018], [-1.232, 0.184, -2.668], [-0.954, 0.11, -3.11], [-1.125, -0.194, -0.952], [0.117, 0.154, 0.587], [0.02, 0.365, 0.122], [1.218, 1.631, 0.034]],
 "positions": [[-1.2, 1.579, 0.499], [-0.587, 0.791, -0.343], [0.344, -0.21, 0.059], [1.673, -0.219, -0.81], [-0.125, -1.702, -0.067], [-1.106, -1.805, 0.646], [-1.976, -2.164, 1.348], [-1.913, 2.241, 0.317], [-0.784, 1.542, 1.633], [-0.893, 0.686, -1.301], [0.762, -0.066, 1.111], [2.339, -1.037, -0.565], [1.39, -0.43, -1.85], [2.076, 0.732, -0.724]]}

CC/C=N/C(=O)CCC(C)=O:

Energy above the relaxed shape: 0.162 eV

{"atoms": ["C", "C", "C", "N", "C", "O", "C", "C", "C", "C", "O", "H", "H", "H", "H", "H", "H", "H", "H", "H", "H", "H", "H", "H"],
 "forces": [[-0.01, 0.027, 0.022], [-0.019, 0.006, -0.002], [0.032, 0.012, -0.022], [-0.011, -0.027, 0.006], [-0.002, 0.011, 0.028], [-0.009, 0.004, -0.01], [0.021, 0.015, -0.016], [-0.035, -0.041, -0.018], [-0.091, -0.007, 0.074], [-1.758, -1.179, 1.226], [0.004, 0.029, -0.005], [0.008, 0.003, 0.001], [-0.003, -0.004, -0.011], [0.008, -0.024, -0.012], [0.001, 0.001, 0.006], [0.004, -0.004, 0.001], [0.0, -0.006, 0.002], [-0.008, -0.015, 0.012], [-0.007, 0.001, 0.001], [0.003, 0.005, 0.009], [0.035, -0.002, 0.001], [1.961, 1.274, -1.378], [-0.058, -0.041, 0.051], [-0.064, -0.04, 0.035]],
 "positions": [[-0.777, 3.73, 1.449], [-1.106, 2.371, 2.04], [-0.408, 1.23, 1.378], [0.371, 1.394, 0.387], [1.016, 0.26, -0.126], [1.872, -0.338, 0.486], [0.625, -0.09, -1.543], [0.824, -1.571, -1.792], [-0.051, -2.408, -0.882], [0.176, -3.893, -0.908], [-0.878, -1.895, -0.158], [0.292, 3.922, 1.498], [-1.07, 3.779, 0.403], [-1.297, 4.517, 1.993], [-0.848, 2.333, 3.102], [-2.181, 2.173, 1.998], [-0.595, 0.231, 1.778], [1.247, 0.504, -2.215], [-0.409, 0.205, -1.708], [0.587, -1.833, -2.826], [1.861, -1.858, -1.622], [-0.686, -4.453, -0.302], [1.141, -4.104, -0.446], [0.221, -4.26, -1.933]]}

O=C=C/C=C\[N+](=O)[O-]:

Energy above the relaxed shape: 1.819 eV

{"atoms": ["O", "C", "C", "C", "C", "N", "O", "O", "H", "H", "H"],
 "forces": [[0.055, -0.113, 0.131], [-0.1, 0.194, -0.215], [0.096, -0.152, 0.145], [-0.2, 0.201, -0.104], [0.287, -0.867, 1.178], [1.25, -2.243, 2.403], [1.615, -1.201, 0.032], [-3.0, 4.181, -3.578], [-0.015, 0.033, -0.036], [0.008, -0.02, 0.025], [0.005, -0.011, 0.019]],
 "positions": [[-1.455, 2.337, -2.359], [-1.136, 1.637, -1.498], [-0.783, 0.838, -0.5], [0.407, 0.043, -0.604], [0.931, -0.821, 0.281], [0.36, -1.12, 1.567], [-0.676, -0.557, 1.914], [1.145, -2.185, 2.452], [-1.422, 0.816, 0.369], [0.976, 0.139, -1.52], [1.835, -1.374, 0.103]]}

FCC[C@H](Br)c1ccc(C(F)(F)F)cc1:

Energy above the relaxed shape: 1.248 eV

{"atoms": ["F", "C", "C", "C", "Br", "C", "C", "C", "C", "C", "F", "F", "F", "C", "C", "H", "H", "H", "H", "H", "H", "H", "H", "H"],
 "forces": [[0.373, -0.334, 0.44], [-0.745, 1.262, 1.115], [4.994, -3.042, 1.865], [-0.201, 0.631, -2.752], [-0.297, 0.582, 0.651], [-1.2, -0.699, 1.334], [0.279, 1.801, -2.116], [2.265, -0.795, 0.689], [-4.362, -0.411, 1.04], [1.475, -3.051, 2.865], [-0.332, 2.534, -1.065], [0.365, 0.483, -0.955], [0.26, 0.406, -1.119], [0.194, 0.091, -0.707], [5.028, -1.185, -0.18], [-0.502, -0.378, -0.888], [-0.311, 0.02, 0.208], [-0.746, -0.306, -0.163], [-1.904, 2.807, -1.528], [0.016, -0.639, 0.145], [0.196, -0.397, 0.359], [-1.769, 0.272, -0.019], [0.293, -0.962, 0.636], [-3.368, 1.309, 0.141]],
 "positions": [[-1.135, -3.375, 0.153], [-1.783, -2.319, -0.428], [-2.421, -1.375, 0.662], [-1.247, -0.818, 1.606], [-2.062, 0.242, 2.957], [-0.212, -0.004, 0.767], [1.097, -0.457, 0.796], [2.036, 0.244, -0.023], [1.742, 1.405, -0.721], [2.655, 2.14, -1.608], [2.363, 3.374, -1.67], [3.875, 2.021, -0.989], [2.734, 1.553, -2.78], [0.37, 1.872, -0.63], [-0.618, 1.15, 0.062], [-2.613, -2.716, -0.96], [-1.07, -1.806, -1.085], [-3.046, -1.917, 1.344], [-2.844, -0.595, 0.198], [-0.711, -1.584, 2.125], [1.378, -1.343, 1.314], [3.133, -0.083, -0.027], [0.084, 2.805, -1.178], [-1.553, 1.48, 0.184]]}

C=C[C@H](O)OC/C=C/OC(C)=O:

Energy above the relaxed shape: 1.582 eV

{"atoms": ["C", "C", "C", "O", "O", "C", "C", "C", "O", "C", "C", "O", "H", "H", "H", "H", "H", "H", "H", "H", "H", "H", "H", "H"],
 "forces": [[3.008, 3.218, 0.95], [-0.351, 0.232, 0.437], [1.557, -1.458, 0.928], [1.017, -1.469, -1.001], [-0.548, -1.507, -0.624], [-2.216, 3.181, 4.167], [4.997, 2.673, -5.783], [-4.395, -2.359, 0.938], [-0.625, -0.027, 2.357], [-2.538, -3.002, -1.336], [-0.643, 4.291, -1.693], [3.816, 2.288, 1.818], [-2.424, -1.359, -1.834], [-0.386, -1.418, 0.511], [-0.032, -0.04, -0.238], [-0.777, 0.872, -0.13], [-1.095, 1.282, 0.868], [0.465, -0.174, -0.121], [1.776, -1.299, -1.329], [-0.843, -0.365, -0.128], [0.091, 0.082, 0.198], [2.257, -1.553, -0.007], [-0.288, -0.218, -0.335], [-1.823, -1.871, 1.385]],
 "positions": [[0.226, 3.235, -3.725], [0.89, 2.468, -2.874], [0.489, 1.061, -2.648], [-0.736, 0.703, -3.17], [0.609, 0.837, -1.228], [0.493, -0.628, -0.96], [0.65, -0.727, 0.636], [-0.225, -1.208, 1.384], [-0.012, -1.374, 2.689], [-1.036, -1.897, 3.427], [-0.613, -2.057, 4.87], [-2.103, -2.379, 2.925], [-0.462, 2.898, -4.376], [0.536, 4.31, -3.91], [1.661, 2.848, -2.212], [1.23, 0.323, -3.081], [-1.437, 1.205, -2.827], [-0.514, -0.952, -1.246], [1.269, -1.116, -1.416], [1.629, -0.346, 0.997], [-1.172, -1.591, 1.012], [0.363, -2.332, 4.993], [-0.537, -1.027, 5.286], [-1.327, -2.491, 5.443]]}

CC(=O)O/C=C\C=C\c1ccco1:

Energy above the relaxed shape: 0.486 eV

{"atoms": ["C", "C", "O", "O", "C", "C", "C", "C", "C", "C", "C", "C", "O", "H", "H", "H", "H", "H", "H", "H", "H", "H", "H"],
 "forces": [[-1.093, -2.19, 1.027], [-1.272, 0.781, -0.289], [1.054, -0.107, 0.269], [0.055, 2.054, 1.143], [-1.791, -1.805, -1.286], [0.269, -0.821, -0.553], [-0.008, 0.652, 1.122], [-0.551, 0.352, -0.275], [2.127, -2.279, -0.487], [-2.655, 0.892, -0.25], [0.691, 0.821, 0.725], [-2.438, -2.321, -2.065], [1.286, 1.061, 0.985], [1.455, 1.005, -0.945], [-0.02, 0.495, -0.185], [0.008, -0.132, 0.004], [1.294, 0.247, 0.444], [0.002, 0.327, 0.085], [-0.014, -0.425, -0.578], [0.293, -0.133, -0.021], [0.023, -0.507, -0.294], [0.264, -0.123, 0.068], [1.023, 2.155, 1.357]],
 "positions": [[-2.913, 3.129, 1.189], [-3.331, 1.876, 0.434], [-4.468, 1.657, 0.073], [-2.279, 1.043, 0.181], [-2.528, -0.062, -0.506], [-1.537, -0.902, -0.799], [-0.15, -0.701, -0.47], [0.832, -1.585, -0.734], [2.196, -1.374, -0.375], [3.345, -2.192, -0.571], [4.412, -1.528, 0.013], [3.936, -0.384, 0.58], [2.557, -0.298, 0.309], [-2.214, 3.648, 0.628], [-2.461, 2.755, 2.119], [-3.784, 3.742, 1.39], [-3.595, -0.237, -0.809], [-1.799, -1.817, -1.335], [0.079, 0.18, 0.155], [0.569, -2.476, -1.288], [3.348, -3.121, -1.083], [5.437, -1.831, 0.02], [4.352, 0.402, 1.06]]}

CC/C=C/C=C\Br:

Energy above the relaxed shape: 4.183 eV

{"atoms": ["C", "C", "C", "C", "C", "C", "Br", "H", "H", "H", "H", "H", "H", "H", "H", "H"],
 "forces": [[-10.071, -3.86, 0.557], [1.83, -4.797, -1.532], [4.846, -1.538, -3.726], [3.005, 1.72, -0.921], [4.943, 6.503, 0.231], [-9.12, -8.411, 1.568], [1.906, -0.307, -1.266], [3.032, 1.003, 1.523], [2.056, 1.292, -1.759], [0.213, 4.872, 1.613], [1.912, -0.282, 0.511], [-0.481, 0.551, -0.233], [-3.103, 0.998, 2.337], [-2.006, -0.769, 0.757], [0.752, 0.268, -0.39], [0.285, 2.76, 0.729]],
 "positions": [[0.05, 2.171, 0.767], [1.065, 1.689, -0.019], [0.793, 0.176, -0.297], [-0.223, -0.699, -0.117], [-0.239, -2.101, -0.61], [-1.228, -2.779, -0.41], [-2.935, -2.292, 0.691], [-1.097, 2.036, 0.106], [-0.409, 1.491, 1.662], [0.092, 3.088, 1.099], [1.906, 1.729, 0.608], [1.36, 2.128, -0.958], [1.842, -0.261, -1.043], [-0.962, -0.12, 0.353], [0.575, -2.58, -1.101], [-1.375, -3.916, -0.722]]}